**Calculated bond lengths and angles (gas phase, atoms numbered as in the SMILES, hydrogens last)**

C=C[C@@H]1[C@@H](C(C)(C)C)[C@@H](C=O)S[C@@H]1[Si](C)(C)CNC(C)=O

bond,length (Å)
C1=C2,1.332
C2-C3,1.497
C3-C4,1.541
C4-C5,1.553
C5-C6,1.532
C5-C7,1.532
C5-C8,1.529
C4-C9,1.540
C9-C10,1.509
C10=O11,1.208
C9-S12,1.820
S12-C13,1.840
C13-Si14,1.901
Si14-C15,1.870
Si14-C16,1.864
Si14-C17,1.892
C17-N18,1.459
N18-C19,1.356
C19-C20,1.509
C19=O21,1.220
C13-C3,1.549

angle,value (degrees)
C1-C2-C3,124.0
C2-C3-C4,115.8
C2-C3-C13,110.5
C4-C3-C13,106.8
C3-C4-C5,117.7
C3-C4-C9,105.3
C5-C4-C9,114.5
C4-C5-C6,109.6
C4-C5-C7,109.3
C4-C5-C8,113.0
C6-C5-C7,107.1
C6-C5-C8,108.3
C7-C5-C8,109.3
C4-C9-C10,116.6

C=C[C@@H]1[C@@H](C(C)(C)C)[C@@H](C=O)S[C@H]1[Si](C)(C)CNC(C)=O

bond,length (Å)
C1=C2,1.333
C2-C3,1.498
C3-C4,1.545
C4-C5,1.554
C5-C6,1.530
C5-C7,1.532
C5-C8,1.532
C4-C9,1.538
C9-C10,1.508
C10=O11,1.209
C9-S12,1.823
S12-C13,1.837
C13-Si14,1.890
Si14-C15,1.870
Si14-C16,1.864
Si14-C17,1.907
C17-N18,1.458
N18-C19,1.346
C19-C20,1.507
C19=O21,1.227
C13-C3,1.544

angle,value (degrees)
C1-C2-C3,124.3
C2-C3-C4,114.4
C2-C3-C13,108.8
C4-C3-C13,106.2
C3-C4-C5,117.6
C3-C4-C9,105.4
C5-C4-C9,114.4
C4-C5-C6,112.7
C4-C5-C7,109.6
C4-C5-C8,109.6
C6-C5-C7,108.5
C6-C5-C8,109.1
C7-C5-C8,107.0
C4-C9-C10,116.1

C=C[C@@H]1[C@@H](C(C)(C)C)[C@H](C=O)S[C@@H]1[Si](C)(C)CNC(C)=O

bond,length (Å)
C1=C2,1.332
C2-C3,1.498
C3-C4,1.540
C4-C5,1.554
C5-C6,1.531
C5-C7,1.532
C5-C8,1.528
C4-C9,1.534
C9-C10,1.509
C10=O11,1.210
C9-S12,1.836
S12-C13,1.829
C13-Si14,1.908
Si14-C15,1.863
Si14-C16,1.871
Si14-C17,1.893
C17-N18,1.454
N18-C19,1.347
C19-C20,1.511
C19=O21,1.225
C13-C3,1.544

angle,value (degrees)
C1-C2-C3,123.8
C2-C3-C4,115.1
C2-C3-C13,110.3
C4-C3-C13,107.6
C3-C4-C5,116.3
C3-C4-C9,107.3
C5-C4-C9,111.9
C4-C5-C6,110.3
C4-C5-C7,109.7
C4-C5-C8,111.8
C6-C5-C7,106.8
C6-C5-C8,109.0
C7-C5-C8,109.1
C4-C9-C10,115.2

O=C(O)[C@@H]1CC[C@H]1c1ccc(C(F)(F)F)cc1

bond,length (Å)
O1=C2,1.205
C2-O3,1.348
C2-C4,1.494
C4-C5,1.551
C5-C6,1.544
C6-C7,1.544
C7-C8,1.498
C8:C9,1.391
C9:C10,1.393
C10:C11,1.386
C11-C12,1.498
C12-F13,1.342
C12-F14,1.336
C12-F15,1.340
C11:C16,1.394
C16:C17,1.385
C7-C4,1.543
C17:C8,1.399

angle,value (degrees)
O1-C2-O3,122.6
O1-C2-C4,125.7
O3-C2-C4,111.6
C2-C4-C5,117.6
C2-C4-C7,118.2
C5-C4-C7,88.2
C4-C5-C6,87.7
C5-C6-C7,88.4
C6-C7-C8,121.2
C6-C7-C4,87.9
C8-C7-C4,118.6
C7-C8-C9,121.9
C7-C8-C17,119.3
C9-C8-C17,118.8

N#Cc1nc(O)c[nH]1

bond,length (Å)
N1#C2,1.158
C2-C3,1.421
C3:N4,1.323
N4:C5,1.354
C5-O6,1.344
C5:C7,1.374
C7:N8,1.373
N8:C3,1.354

angle,value (degrees)
N1-C2-C3,177.7
C2-C3-N4,126.1
C2-C3-N8,122.1
N4-C3-N8,111.8
C3-N4-C5,104.7
N4-C5-O6,121.9
N4-C5-C7,111.8
O6-C5-C7,126.3
C5-C7-N8,104.3
C7-N8-C3,107.5